Distorted molecules: computed positions (Å), displacements from the relaxed shape (Å), forces (eV/Å, ±0.009) and work on the way back, half of force times distance (eV); atoms in the order of the SMILES, hydrogens last

COc1ccc(C(=O)CC(=O)C(F)F)cc1

atom	x (Å)	y (Å)	z (Å)	dx (Å)	dy (Å)	dz (Å)	Fx (eV/Å)	Fy (eV/Å)	Fz (eV/Å)	work (eV)
C1	1.43	3.52	-3.00	0.17	-0.08	0.12	-6.21	-0.61	-1.68	0.60
O2	1.97	2.38	-2.47	0.05	-0.10	0.08	0.27	0.71	-0.38	0.04
C3	1.17	1.66	-1.62	-0.06	-0.08	0.04	6.37	-1.95	-0.81	0.13
C4	1.98	0.53	-1.13	0.07	-0.12	-0.01	-11.42	1.19	2.98	0.49
C5	1.24	-0.33	-0.29	-0.05	-0.16	-0.09	-0.38	5.30	-1.50	0.35
C6	-0.02	0.20	0.16	0.01	0.11	-0.05	1.76	-6.11	3.59	0.42
C7	-0.70	-0.61	1.29	0.04	0.15	0.10	-6.13	-2.83	-3.37	0.50
O8	-2.08	-0.63	1.53	-0.19	-0.10	0.00	7.63	1.09	-0.79	0.78
C9	0.07	-1.94	1.58	0.07	-0.01	-0.22	-3.78	2.12	6.85	0.90
C10	-0.93	-2.79	2.59	-0.04	-0.12	-0.18	4.43	7.50	8.06	1.26
O11	-0.69	-2.52	4.05	-0.02	0.22	0.10	-1.41	-2.03	-8.35	0.63
C12	-2.24	-3.26	2.18	-0.08	0.07	-0.02	6.41	-1.31	-1.23	0.29
F13	-2.16	-4.36	2.84	0.17	0.17	0.06	-2.56	-4.42	1.63	0.54
F14	-1.91	-3.57	0.88	0.09	-0.03	0.02	-2.18	0.01	-1.11	0.11
C15	-0.63	1.17	-0.45	0.07	-0.01	-0.11	-8.00	0.71	5.85	0.61
C16	-0.04	1.97	-1.23	0.05	-0.04	0.04	-1.58	6.85	-6.11	0.30
H17	0.29	3.36	-3.55	-0.09	0.06	0.13	2.81	-0.33	1.17	0.06
H18	1.83	4.10	-3.73	-0.15	0.04	0.06	3.02	0.07	-2.61	0.30
H19	1.12	4.34	-2.44	0.14	0.02	-0.10	-0.27	0.80	2.96	0.16
H20	2.81	0.56	-1.54	-0.12	0.09	-0.10	8.11	-0.87	-3.18	0.37
H21	1.77	-0.99	0.22	-0.06	0.01	0.01	1.56	-3.15	1.87	0.05
H22	0.44	-2.73	1.11	0.12	-0.12	0.10	1.55	-2.12	-3.98	-0.02
H23	0.81	-1.61	2.28	-0.07	-0.02	-0.06	0.62	-0.15	0.35	0.03
H24	-2.95	-2.63	2.45	0.09	0.08	0.09	-3.77	2.09	-0.02	0.09
H25	-1.64	1.51	0.09	0.08	0.14	0.12	1.97	-0.94	-1.62	0.08
H26	-0.60	2.84	-1.78	0.03	0.00	-0.10	1.19	-1.63	1.44	0.05

Sum of the work: 9.12 eV. Energy above the relaxed shape: 9.88 eV

CP(C)/C=C\[C@H]1C[C@@H]1c1ccc(Cl)cc1

atom	x (Å)	y (Å)	z (Å)	dx (Å)	dy (Å)	dz (Å)	Fx (eV/Å)	Fy (eV/Å)	Fz (eV/Å)	work (eV)
C1	0.94	-1.67	1.33	0.01	0.03	0.02	0.40	-1.73	-0.95	0.03
P2	0.02	-2.83	0.17	-0.02	0.02	0.00	1.02	-0.58	0.57	0.02
C3	0.03	-4.41	1.22	0.00	-0.05	0.00	-0.74	2.10	0.35	0.05
C4	-1.65	-2.29	0.47	0.02	0.01	0.01	-1.36	-0.35	0.60	0.01
C5	-2.17	-1.14	0.01	0.00	0.02	0.02	0.78	-0.62	-0.10	0.01
C6	-1.41	-0.18	-0.82	0.00	0.02	0.01	0.57	-1.89	-0.21	0.02
C7	-2.10	0.86	-1.56	0.01	-0.05	0.00	-1.12	1.32	-0.93	0.04
C8	-1.29	1.21	-0.37	-0.01	-0.03	-0.02	-0.18	1.54	2.11	0.04
C9	0.01	1.88	-0.45	-0.02	-0.04	0.01	1.35	1.57	-0.47	0.05
C10	0.47	2.70	0.59	-0.02	0.00	-0.02	1.63	-0.46	-1.62	0.00
C11	1.75	3.34	0.57	0.02	0.01	0.01	-2.26	-0.09	1.29	0.02
C12	2.51	3.25	-0.52	-0.01	0.06	0.05	0.40	-1.93	-2.94	0.13
Cl13	4.05	3.95	-0.66	-0.01	-0.02	-0.01	0.65	0.48	0.15	0.01
C14	2.09	2.42	-1.63	0.01	-0.01	0.02	-0.35	1.14	1.05	0.00
C15	0.85	1.84	-1.62	0.00	0.04	-0.04	-0.34	-0.15	2.04	0.04
H16	0.91	-0.71	0.88	0.02	-0.02	-0.02	-0.03	1.01	-0.07	0.01
H17	0.52	-1.72	2.31	0.03	-0.02	0.00	-0.43	0.26	0.76	0.01
H18	1.99	-2.01	1.38	0.02	-0.01	0.01	-0.22	0.15	-0.08	0.00
H19	-0.62	-5.11	0.71	-0.03	0.01	-0.05	-0.11	-0.44	0.05	0.00
H20	1.03	-4.76	1.30	-0.01	-0.01	0.00	0.52	-0.39	-0.05	0.00
H21	-0.36	-4.13	2.23	-0.02	0.02	0.00	0.19	-0.50	-0.74	0.01
H22	-2.33	-2.96	1.05	-0.02	-0.01	0.00	0.64	0.61	-0.45	0.01
H23	-3.18	-0.89	0.26	0.02	-0.01	0.04	-0.51	0.25	0.03	0.01
H24	-0.51	-0.57	-1.31	0.00	0.03	-0.01	-0.21	-0.08	0.32	0.00
H25	-3.18	0.94	-1.42	0.00	-0.03	0.04	0.11	-0.04	-0.12	0.00
H26	-1.75	1.24	-2.51	-0.03	0.04	0.02	-0.02	-0.40	0.12	0.01
H27	-1.85	1.50	0.56	-0.02	0.03	0.01	0.47	-0.48	-1.03	0.02
H28	-0.10	2.81	1.45	0.02	0.00	-0.04	-1.11	0.17	1.57	0.04
H29	2.07	3.93	1.40	-0.01	0.00	0.01	0.02	0.12	0.27	0.00
H30	2.72	2.34	-2.49	0.01	0.01	0.03	0.36	-0.03	-0.35	0.00
H31	0.51	1.22	-2.40	-0.01	0.02	0.03	-0.12	-0.54	-1.17	0.02

Sum of the work: 0.61 eV. Energy above the relaxed shape: 0.60 eV

N#Cc1ccc([C@H](O)[C@H](O)CN)cc1

atom	x (Å)	y (Å)	z (Å)	dx (Å)	dy (Å)	dz (Å)	Fx (eV/Å)	Fy (eV/Å)	Fz (eV/Å)	work (eV)
N1	3.06	1.60	-4.46	0.03	0.07	0.11	3.34	1.11	-5.46	0.21
C2	2.40	1.35	-3.59	-0.04	-0.06	-0.01	-0.86	-0.93	3.69	-0.03
C3	1.83	1.22	-2.37	0.13	-0.05	-0.01	-8.79	2.51	2.18	0.65
C4	0.30	1.69	-2.38	-0.04	0.13	-0.05	6.20	-4.23	8.26	0.61
C5	-0.36	1.43	-1.06	0.01	0.02	0.08	2.71	0.61	-2.60	0.08
C6	0.37	1.02	0.08	0.10	0.05	0.06	-4.99	0.15	-1.19	0.28
C7	-0.57	0.67	1.37	-0.04	-0.11	0.10	4.01	3.72	-3.90	0.48
O8	0.36	0.61	2.46	0.03	-0.03	0.08	2.58	0.85	-4.75	0.16
C9	-1.44	-0.56	1.14	0.00	-0.11	-0.03	-2.52	8.80	1.87	0.51
O10	-2.17	-0.41	2.37	-0.07	0.13	-0.05	-0.16	-5.03	-0.01	0.32
C11	-0.77	-1.71	0.93	-0.08	0.04	0.03	1.60	-6.68	-2.17	0.23
N12	-1.74	-2.94	1.11	-0.14	-0.08	-0.03	9.31	2.12	11.83	0.91
C13	1.71	0.78	-0.09	0.07	0.08	-0.07	-10.61	-2.66	21.20	1.22
C14	2.26	0.91	-1.07	-0.09	0.07	0.13	13.97	0.96	-21.26	1.98
H15	-0.18	1.88	-3.20	-0.02	-0.02	0.02	-2.69	1.32	-4.59	0.03
H16	-1.41	1.56	-1.12	0.01	-0.09	0.00	-1.17	0.20	0.59	0.01
H17	-1.10	1.69	1.46	0.08	0.04	0.05	-0.22	-1.99	0.04	0.05
H18	-0.26	0.36	3.01	-0.03	0.01	-0.09	-3.90	-2.05	5.85	0.22
H19	-2.15	-0.32	0.38	0.02	-0.04	0.01	-0.50	0.12	-1.05	0.01
H20	-2.27	-1.44	2.41	0.08	0.03	-0.09	-0.98	2.11	1.37	0.07
H21	0.12	-1.76	1.48	-0.01	0.06	-0.14	0.98	-0.73	2.16	0.18
H22	-0.26	-1.73	-0.03	0.00	0.00	0.07	-0.78	0.12	-0.61	0.02
H23	-1.05	-3.72	1.41	0.05	0.00	0.09	-2.29	1.41	-1.26	0.11
H24	-2.14	-3.03	0.36	0.05	-0.01	0.03	-5.31	-2.02	-10.44	0.28
H25	2.08	0.44	0.89	-0.05	0.06	0.00	0.83	0.06	-0.74	0.02
H26	3.29	0.57	-1.24	-0.12	-0.06	-0.01	0.25	0.16	0.99	0.02

Sum of the work: 8.65 eV. Energy above the relaxed shape: 8.06 eV

FC(F)(F)C=C=CC1CCC1

atom	x (Å)	y (Å)	z (Å)	dx (Å)	dy (Å)	dz (Å)	Fx (eV/Å)	Fy (eV/Å)	Fz (eV/Å)	work (eV)
F1	-2.61	0.62	-3.74	0.00	0.00	0.00	-0.06	-0.04	-0.09	0.00
C2	-2.25	-0.01	-2.62	0.00	0.00	0.00	0.11	0.24	0.02	0.00
F3	-3.38	-0.47	-2.06	0.00	0.00	0.00	0.01	0.01	0.01	0.00
F4	-1.52	-1.06	-2.97	0.00	0.00	0.00	0.04	-0.07	-0.01	0.00
C5	-1.54	0.91	-1.68	0.00	0.00	0.00	-0.63	0.24	-0.48	0.00
C6	-0.32	0.69	-1.27	0.00	0.00	0.00	-7.97	1.57	-2.85	0.00
C7	0.64	0.34	-0.67	-0.25	-0.11	0.18	11.33	1.66	-2.26	1.71
C8	1.20	-0.32	0.39	0.00	0.00	0.00	-0.35	-2.29	3.32	0.00
C9	0.06	-0.81	1.31	0.00	0.00	0.00	0.18	-0.61	0.98	0.00
C10	0.97	-0.50	2.52	0.00	0.00	0.00	-0.08	0.00	0.10	0.00
C11	1.78	0.45	1.61	0.00	0.00	0.00	-0.06	0.21	0.00	0.00
H12	-2.10	1.78	-1.38	0.00	0.00	0.00	0.05	0.03	-0.09	0.00
H13	1.72	0.85	-1.43	0.00	0.00	0.00	-2.55	-1.09	1.63	0.00
H14	1.87	-1.15	0.14	0.00	0.00	0.00	-0.09	0.17	-0.26	0.00
H15	-0.78	-0.12	1.26	0.00	0.00	0.00	0.05	0.00	-0.04	0.00
H16	-0.29	-1.82	1.17	0.00	0.00	0.00	-0.01	-0.01	0.04	0.00
H17	0.51	-0.08	3.41	0.00	0.00	0.00	0.03	0.02	0.04	0.00
H18	1.56	-1.37	2.81	0.00	0.00	0.00	0.00	-0.01	0.00	0.00
H19	2.86	0.48	1.73	0.00	0.00	0.00	-0.03	-0.03	-0.07	0.00
H20	1.38	1.46	1.65	0.00	0.00	0.00	0.02	0.01	0.00	0.00

Sum of the work: 1.71 eV. Energy above the relaxed shape: 2.20 eV

C#CC/C=C/CC=[N+]=[N-]

atom	x (Å)	y (Å)	z (Å)	dx (Å)	dy (Å)	dz (Å)	Fx (eV/Å)	Fy (eV/Å)	Fz (eV/Å)	work (eV)
C1	-1.67	-1.88	-2.21	-0.05	-0.01	0.05	0.09	-2.33	-1.16	0.02
C2	-1.57	-0.74	-1.87	0.01	-0.01	0.02	-0.04	0.76	-0.21	0.01
C3	-1.52	0.65	-1.53	-0.01	-0.01	-0.08	-1.75	-1.09	4.99	0.19
C4	-0.77	0.90	-0.20	-0.02	0.03	-0.04	0.41	-2.91	0.84	0.06
C5	-0.22	-0.07	0.59	-0.04	0.02	0.03	0.45	0.34	-0.93	0.02
C6	0.63	0.12	1.86	0.04	-0.06	0.04	-2.02	1.66	-0.90	0.11
C7	2.07	-0.15	1.65	0.02	0.02	-0.03	0.27	-2.36	3.99	0.08
N8	2.70	0.20	0.63	0.01	-0.03	0.01	1.34	1.67	-3.05	0.03
N9	3.19	0.63	-0.33	-0.02	0.04	0.00	-0.29	-0.59	0.77	0.01
H10	-1.67	-2.87	-2.67	0.00	0.01	-0.08	-0.09	1.00	0.73	0.02
H11	-1.03	1.22	-2.17	0.03	-0.05	0.06	1.53	2.15	-3.18	0.13
H12	-2.54	1.03	-1.31	-0.01	-0.01	0.02	0.56	-0.15	-0.66	0.01
H13	-0.75	1.89	0.17	-0.06	-0.01	0.00	0.05	1.25	0.17	0.01
H14	-0.19	-1.12	0.27	0.05	0.00	0.04	-0.36	0.39	-0.20	0.01
H15	0.20	-0.53	2.62	0.00	-0.10	-0.01	0.43	0.12	0.06	0.01
H16	0.44	1.19	2.15	-0.02	-0.03	0.03	0.36	-0.81	0.17	-0.01
H17	2.68	-0.69	2.45	0.04	-0.03	0.03	-0.93	0.91	-1.43	0.05

Sum of the work: 0.76 eV. Energy above the relaxed shape: 0.73 eV